Computed geometry of CN(C)c1cccc(NCCc2ccccc2)c1, C16H20N2 (gas phase, Å, at the energy minimum)

Rotational constants (GHz): 0.680, 0.254, 0.202

38
CN(C)c1cccc(NCCc2ccccc2)c1 C16H20N2
N -1.7227 0.1020 -1.1682
H 0.2440 -1.1807 0.9398
C -2.8929 -2.2577 2.9142
H 4.2153 1.7153 -0.1604
H 0.7720 3.4240 0.8528
N 2.3024 2.6295 -0.3365
C 0.2261 -0.2564 -2.5960
H -2.2718 -1.4071 -2.4925
H -0.1842 1.7458 0.0939
H 4.0514 2.9103 -1.4572
H 2.0221 -0.3903 -3.7437
C -1.6100 -2.3536 -0.6617
C -1.8553 -1.6033 3.5705
H 1.6787 2.1174 1.6323
H 2.4065 3.7216 1.4188
H -1.9425 0.4362 -0.2425
H -3.3441 -1.1580 -1.1320
H -1.9259 -1.3984 4.6294
H -3.6099 -3.0317 1.0470
H -0.2959 -0.9880 -3.1938
C -1.6719 -2.1378 0.8240
C 2.2443 1.0262 -2.1689
H -2.1025 -3.2912 -0.9272
H 0.0873 -0.7144 3.3598
H 3.2600 1.2557 -2.4462
C 1.6297 1.6617 -1.0748
C -2.7995 -2.5206 1.5523
C -0.6356 -1.4855 1.4934
C 0.3159 1.3003 -0.7539
H 4.1233 3.4473 0.2113
C 1.5361 0.0891 -2.9046
C 3.7463 2.6656 -0.4421
H -0.5702 -2.4236 -0.9838
C -2.2940 -1.2071 -1.4216
C 1.7602 2.9798 0.9582
C -0.7258 -1.2194 2.8564
C -0.3947 0.3625 -1.5093
H -3.7722 -2.5653 3.4629